Tautomeric equilibria, computed (isolated molecules, 298.15 K, ±0.3 kcal/mol)

tautomer A	tautomer B	ΔH (A to B) (kcal/mol)	ΔG (A to B) (kcal/mol)
C=C(S)OCF	CC(=S)OCF	-13.3	-13.6